## Calculated bonds broken and formed (isolated molecules, 298.15 K, bond dissociation enthalpies in kcal/mol, ±0.5 kcal/mol)

C#Cc1nc(C(C)=O)co1 + ClCl → C#Cc1nc(C(C)=O)c(Cl)o1 + Cl: ΔH -24.3 kcal/mol
  broken: C-H in C#Cc1nc(C(C)=O)co1 122.3, Cl-Cl in ClCl 57.8
  formed: C-Cl in C#Cc1nc(C(C)=O)c(Cl)o1 101.4, H-Cl in Cl 103.0

CC(C)C=NN + C → CC(C)(C)C=NN + [H][H]: ΔH 10.2 kcal/mol
  broken: C-H in CC(C)C=NN 80.2, C-H in C 104.7
  formed: C-C in CC(C)(C)C=NN 70.6, H-H in [H][H] 104.1

CC(=O)OC(=S)CC1CC1 + [H][H] → CC(=O)OC=S + CC1CC1: ΔH -7.2 kcal/mol
  broken: C-C in CC(=O)OC(=S)CC1CC1 84.1, H-H in [H][H] 104.1
  formed: C-H in CC(=O)OC=S 96.9, C-H in CC1CC1 98.5

NC(=O)CC(O)c1ccccc1 + N → NO + NC(=O)CCc1ccccc1: ΔH 41.5 kcal/mol
  broken: O-C in NC(=O)CC(O)c1ccccc1 85.9, N-H in N 107.2
  formed: O-N in NO 63.6, C-H in NC(=O)CCc1ccccc1 88.0